**Computed enthalpies of isomers (isolated molecules, 298.15 K)**

C11H19NO2 (±1 kJ/mol)

isomer,enthalpy above the lowest of these (kJ/mol)
CC(=O)N[C@@H]1CCC[C@@H]2OCC[C@@H]2C1,0
CC(=O)N[C@@H]1CCC[C@H]2OCC[C@H]2C1,2
CC(=O)N[C@@H]1CCC[C@@H]2OCC[C@H]2C1,7
CC(=O)N[C@@H]1CCC[C@H]2OCC[C@@H]2C1,7

C7H8N2O3 (±0.9 kJ/mol)

isomer,enthalpy above the lowest of these (kJ/mol)
NCC(=O)O/N=C\c1ccco1,0
NCC(=O)O/N=C/c1ccco1,6

C12H11F3O3 (±3 kJ/mol)

isomer,enthalpy above the lowest of these (kJ/mol)
O=C(O)CCC(=O)Cc1ccc(C(F)(F)F)cc1,0
CCC(=O)OC(=O)Cc1ccc(C(F)(F)F)cc1,11
Cc1ccc(CC(=O)OC(=O)CC(F)(F)F)cc1,13
CC(=O)OCC(=O)Cc1ccc(C(F)(F)F)cc1,47
CC(=O)COC(=O)Cc1ccc(C(F)(F)F)cc1,49
COC(=O)CC(=O)Cc1ccc(C(F)(F)F)cc1,54

C9H10FNO3 (±1 kJ/mol)

isomer,enthalpy above the lowest of these (kJ/mol)
OCCOc1ccc(F)c(/C=N/O)c1,0
OCCOc1ccc(F)c(/C=N\O)c1,9

C8H14FNO2 (±0.9 kJ/mol)

isomer,enthalpy above the lowest of these (kJ/mol)
COC(=O)[C@@H]1CC[C@@H](F)[C@H](N)C1,0
COC(=O)[C@@H]1CC[C@@H](F)[C@@H](N)C1,2
COC(=O)[C@@H]1CC[C@H](F)[C@H](N)C1,3
COC(=O)[C@@H]1CC[C@H](F)[C@@H](N)C1,3

C10H12N4OS2 (±1.1 kJ/mol)

isomer,enthalpy above the lowest of these (kJ/mol)
c1cnc(/N=N/[C@@H]2SC[C@@H]3OCC[C@H]3S2)nc1,0
c1cnc(/N=N/[C@@H]2SC[C@H]3OCC[C@H]3S2)nc1,3
c1cnc(/N=N/[C@@H]2SC[C@H]3OCC[C@@H]3S2)nc1,15